# Conformers, computed (isolated molecules, atoms numbered as in the SMILES, hydrogens last, machine-learned potential, ±0.004 eV)

## C1CN[C@@H]2O[C@H](CCc3nn[nH]n3)CC[C@H]2C1

conformer: shape, ΔE (eV)
1: O5-C6-C7-C8 68°; C6-C7-C8-C9 -62°; C7-C8-C9-N10 106°; O5 on C4 equatorial; C15 on C16 equatorial; N3 on C4 equatorial; C7 on C6 equatorial; C17 on C16 equatorial, 0.000
2: O5-C6-C7-C8 58°; C6-C7-C8-C9 62°; C7-C8-C9-N10 -126°; O5 on C4 equatorial; C15 on C16 equatorial; N3 on C4 equatorial; C7 on C6 equatorial; C17 on C16 equatorial, 0.013
3: O5-C6-C7-C8 -72°; C6-C7-C8-C9 53°; C7-C8-C9-N10 -106°; O5 on C4 equatorial; C15 on C16 equatorial; N3 on C4 equatorial; C7 on C6 equatorial; C17 on C16 equatorial, 0.051
4: O5-C6-C7-C8 178°; C6-C7-C8-C9 -58°; C7-C8-C9-N10 -64°; O5 on C4 equatorial; C15 on C16 equatorial; N3 on C4 equatorial; C7 on C6 equatorial; C17 on C16 equatorial, 0.054
5: O5-C6-C7-C8 -59°; C6-C7-C8-C9 179°; C7-C8-C9-N10 58°; O5 on C4 equatorial; C15 on C16 equatorial; N3 on C4 equatorial; C7 on C6 equatorial; C17 on C16 equatorial, 0.062

## C=C(C)[C@@H](C)OS(C)(=O)=O

1: C1-C2-C4-C5 117°; C2-C4-O6-S7 69°; C4-O6-S7-C8 156°, 0.000
2: C1-C2-C4-C5 0°; C2-C4-O6-S7 131°; C4-O6-S7-C8 176°, 0.012
3: C1-C2-C4-C5 -115°; C2-C4-O6-S7 136°; C4-O6-S7-C8 -178°, 0.049

## O=C(N[C@@]12CCC[C@H]1CCS2)c1ccc(B(O)O)cn1

1: O1-C2-N3-C4 -8°; C2-N3-C4-C5 69°; O1-C2-C12-C13 -2°; C14-C15-B16-O17 178°; C15-B16-O17-H35 -1°, 0.000
2: O1-C2-N3-C4 -7°; C2-N3-C4-C5 69°; O1-C2-C12-C13 -3°; C14-C15-B16-O17 0°; C15-B16-O17-H35 -180°, 0.062
3: O1-C2-N3-C4 -3°; C2-N3-C4-C5 -20°; O1-C2-C12-C13 2°; C14-C15-B16-O17 0°; C15-B16-O17-H35 -179°; hydrogen bond N3-H···N20 2.09 Å, 0.118
4: O1-C2-N3-C4 -9°; C2-N3-C4-C5 68°; O1-C2-C12-C13 -4°; C14-C15-B16-O17 29°; C15-B16-O17-H35 5°, 0.134